**Bond dissociation enthalpies (computed, gas phase, 298.15 K, ±0.5 kcal/mol)**

C=Cc1ccc2cccc(CN)c2c1:

| bond | radicals formed | bond dissociation enthalpy (kcal/mol) |
| --- | --- | --- |
| C-C | [CH]=C + NCc1cccc2cc[c]cc12 | 116.6 |
| C-C | C=Cc1ccc2ccc[c]c2c1 + [CH2]N | 95.3 |
| C-N | [CH2]c1cccc2ccc(C=C)cc12 + [NH2] | 71.8 |
| C-H | [CH]=Cc1ccc2cccc(CN)c2c1 + [H] | 110.9 |
| C-H | C=[C]c1ccc2cccc(CN)c2c1 + [H] | 102.7 |
| C-H | C=Cc1[c]cc2cccc(CN)c2c1 + [H] | 112.3 |
| C-H | C=Cc1c[c]c2cccc(CN)c2c1 + [H] | 112.8 |
| C-H | C=Cc1ccc2[c]ccc(CN)c2c1 + [H] | 113.2 |
| C-H | C=Cc1ccc2c[c]cc(CN)c2c1 + [H] | 112.7 |
| C-H | C=Cc1ccc2cc[c]c(CN)c2c1 + [H] | 112.5 |
| C-H | C=Cc1ccc2cccc([CH]N)c2c1 + [H] | 79.4 |
| N-H | C=Cc1ccc2cccc(C[NH])c2c1 + [H] | 100.5 |
| C-H | C=Cc1[c]c2c(CN)cccc2cc1 + [H] | 111.8 |

CC(=CBr)C(C)(C)C:

| bond | radicals formed | bond dissociation enthalpy (kcal/mol) |
| --- | --- | --- |
| C-C | [CH3] + CC(C)(C)[C]=CBr | 95.8 |
| C-Br | [CH]=C(C)C(C)(C)C + [Br] | 81.1 |
| C-C | C[C]=CBr + C[C](C)C | 91.8 |
| C-C | C[C](C)C(C)=CBr + [CH3] | 74.1 |
| C-H | [CH2]C(=CBr)C(C)(C)C + [H] | 88.0 |
| C-H | CC(=[C]Br)C(C)(C)C + [H] | 108.0 |
| C-H | [CH2]C(C)(C)C(C)=CBr + [H] | 102.2 |

CC(C)C1CCCC(C2CC2)O1:

| bond | radicals formed | bond dissociation enthalpy (kcal/mol) |
| --- | --- | --- |
| C-C | [CH3] + C[CH]C1CCCC(C2CC2)O1 | 88.9 |
| C-C | C[CH]C + [CH]1CCCC(C2CC2)O1 | 86.1 |
| C-C | CC(C)C1CCC[CH]O1 + [CH]1CC1 | 97.3 |
| C-H | [CH2]C(C)C1CCCC(C2CC2)O1 + [H] | 101.7 |
| C-H | C[C](C)C1CCCC(C2CC2)O1 + [H] | 97.7 |
| C-H | CC(C)[C]1CCCC(C2CC2)O1 + [H] | 95.0 |
| C-H | CC(C)C1[CH]CCC(C2CC2)O1 + [H] | 100.3 |
| C-H | CC(C)C1C[CH]CC(C2CC2)O1 + [H] | 98.7 |
| C-H | CC(C)C1CC[CH]C(C2CC2)O1 + [H] | 100.6 |
| C-H | CC(C)C1CCC[C](C2CC2)O1 + [H] | 93.5 |
| C-H | CC(C)C1CCCC([C]2CC2)O1 + [H] | 107.6 |
| C-H | CC(C)C1CCCC(C2[CH]C2)O1 + [H] | 108.8 |